**Geometry, computed (gas phase, Å, at the energy minimum)**

**N#CCC(=O)O/N=C\C=O, C5H4N2O3**

Rotational constants (GHz): 1.896, 0.899, 0.613

14
C5H4N2O3
N 1.83 1.96 -1.09
C 1.33 1.89 -0.06
C 0.68 1.80 1.25
C -0.10 0.51 1.48
O -0.52 0.18 2.54
O -0.24 -0.15 0.30
N -1.01 -1.34 0.44
C -1.04 -1.96 -0.68
C -0.38 -1.58 -1.97
O -0.54 -2.28 -2.94
H -0.02 2.62 1.37
H 1.42 1.88 2.04
H -1.62 -2.87 -0.68
H 0.22 -0.66 -1.99

**N#CCC(=O)O/N=C/S, C4H4N2O2S**

Rotational constants (GHz): 2.748, 0.623, 0.511

13
C4H4N2O2S
N 1.75 -1.33 2.47
C 1.61 -1.47 1.33
C 1.45 -1.67 -0.11
C 0.35 -0.86 -0.77
O -0.08 -1.10 -1.85
O -0.02 0.16 0.05
N -1.04 0.98 -0.54
C -1.35 1.86 0.32
S -2.57 3.05 -0.02
H 1.24 -2.72 -0.32
H 2.38 -1.42 -0.61
H -0.89 1.92 1.30
H -2.82 2.60 -1.25

**N#CCC(=O)O/N=C/c1ccc([N+](=O)[O-])cc1, C10H7N3O4**

Rotational constants (GHz): 1.641, 0.150, 0.138

24
C10H7N3O4
N 5.14 0.53 2.32
C 5.06 0.56 1.17
C 4.98 0.59 -0.29
C 3.63 0.23 -0.88
O 3.48 -0.10 -2.01
O 2.66 0.37 0.06
N 1.37 0.10 -0.45
C 0.54 0.19 0.52
C -0.89 -0.03 0.26
C -1.78 0.10 1.33
C -3.14 -0.10 1.14
C -3.58 -0.43 -0.13
N -5.02 -0.64 -0.35
O -5.38 -0.95 -1.47
O -5.76 -0.50 0.61
C -2.72 -0.56 -1.21
C -1.36 -0.36 -1.01
H 5.72 -0.08 -0.72
H 5.22 1.60 -0.64
H 0.87 0.44 1.52
H -1.41 0.35 2.31
H -3.85 -0.01 1.94
H -3.11 -0.82 -2.18
H -0.67 -0.46 -1.83